**Binding of pairs of molecules, calculated (isolated molecules, best geometry found, against the relaxed molecules far apart, machine-learned potential, ±0.004 eV)**

pair                       interaction energy (eV)
C[C@@](N)(O)C=O with OC=O  -0.388